Conformers, calculated (gas phase, atoms numbered as in the SMILES, hydrogens last, ±0.1 kcal/mol)

O=CC[C@H](CCl)c1ccc([N+](=O)[O-])cc1

conformer,shape,ΔE (kcal/mol)
1,O1-C2-C3-C4 -2°; C2-C3-C4-C5 -70°; C3-C4-C5-Cl6 -60°; C3-C4-C7-C8 -143°; C9-C10-N11-O12 -178°,0.00
2,O1-C2-C3-C4 8°; C2-C3-C4-C5 -167°; C3-C4-C5-Cl6 63°; C3-C4-C7-C8 65°; C9-C10-N11-O12 -178°,0.07
3,O1-C2-C3-C4 -2°; C2-C3-C4-C5 -72°; C3-C4-C5-Cl6 176°; C3-C4-C7-C8 -119°; C9-C10-N11-O12 -180°,0.88
4,O1-C2-C3-C4 9°; C2-C3-C4-C5 -164°; C3-C4-C5-Cl6 177°; C3-C4-C7-C8 -111°; C9-C10-N11-O12 0°,0.99
5,O1-C2-C3-C4 -5°; C2-C3-C4-C5 57°; C3-C4-C5-Cl6 59°; C3-C4-C7-C8 85°; C9-C10-N11-O12 0°,1.04

O=CC[C@H](CF)C(=O)O

conformer,shape,ΔE (kcal/mol)
1,O1-C2-C3-C4 -3°; C2-C3-C4-C5 -74°; C3-C4-C5-F6 -63°; C3-C4-C7-O8 -6°; C4-C7-O9-H16 180°,0.00
2,O1-C2-C3-C4 5°; C2-C3-C4-C5 70°; C3-C4-C5-F6 57°; C3-C4-C7-O8 145°; C4-C7-O9-H16 -179°,0.48
3,O1-C2-C3-C4 -7°; C2-C3-C4-C5 -72°; C3-C4-C5-F6 -55°; C3-C4-C7-O8 147°; C4-C7-O9-H16 -177°,1.05
4,O1-C2-C3-C4 0°; C2-C3-C4-C5 -176°; C3-C4-C5-F6 60°; C3-C4-C7-O8 -158°; C4-C7-O9-H16 179°,1.52
5,O1-C2-C3-C4 -3°; C2-C3-C4-C5 -73°; C3-C4-C5-F6 178°; C3-C4-C7-O8 72°; C4-C7-O9-H16 179°,1.75

16
O=CC[C@H](CF)C(=O)O conformer 1, 0.00 kcal/mol
O -1.03 0.07 -2.53
C -1.23 0.95 -1.72
C -0.57 1.04 -0.38
C 0.34 -0.14 -0.08
C -0.45 -1.40 0.25
F -1.19 -1.18 1.40
C 1.30 0.20 1.03
O 1.44 1.28 1.54
O 2.04 -0.87 1.39
H -1.93 1.76 -1.96
H -1.35 1.14 0.38
H -0.01 1.97 -0.35
H 0.94 -0.38 -0.96
H 0.21 -2.24 0.44
H -1.14 -1.63 -0.56
H 2.63 -0.57 2.10

16
O=CC[C@H](CF)C(=O)O conformer 2, 0.48 kcal/mol
O 0.24 -1.44 -1.52
C 0.85 -1.61 -0.50
C 0.81 -0.67 0.67
C -0.17 0.48 0.50
C -1.62 0.03 0.56
F -1.82 -0.62 1.77
C 0.04 1.28 -0.76
O -0.83 1.79 -1.41
O 1.35 1.43 -1.05
H 1.51 -2.49 -0.38
H 1.83 -0.29 0.82
H 0.56 -1.24 1.56
H -0.01 1.18 1.32
H -1.85 -0.67 -0.24
H -2.29 0.88 0.52
H 1.39 1.96 -1.86

16
O=CC[C@H](CF)C(=O)O conformer 3, 1.05 kcal/mol
O 0.04 -2.68 0.21
C -0.96 -2.00 0.23
C -0.98 -0.52 -0.04
C 0.41 0.08 -0.18
C 1.13 0.15 1.15
F 0.34 0.84 2.07
C 0.42 1.44 -0.84
O 1.19 2.33 -0.59
O -0.51 1.54 -1.82
H -1.94 -2.46 0.44
H -1.55 -0.03 0.76
H -1.57 -0.38 -0.95
H 1.00 -0.57 -0.83
H 1.29 -0.85 1.55
H 2.07 0.69 1.06
H -0.39 2.42 -2.21

16
O=CC[C@H](CF)C(=O)O conformer 4, 1.52 kcal/mol
O 1.17 0.85 2.10
C 0.33 -0.02 2.14
C -0.53 -0.39 0.96
C -0.24 0.45 -0.27
C -1.19 0.11 -1.41
F -2.49 0.36 -1.01
C 1.17 0.30 -0.80
O 1.72 1.11 -1.50
O 1.73 -0.88 -0.47
H 0.16 -0.59 3.06
H -1.58 -0.26 1.26
H -0.39 -1.45 0.77
H -0.36 1.51 -0.04
H -1.12 -0.94 -1.68
H -0.98 0.73 -2.28
H 2.61 -0.88 -0.86